Computed bond dissociation enthalpy by substituent (gas phase, 298.15 K, ±0.02 eV)

substituent	molecule	product	bond dissociation enthalpy (eV)
H	COS(C)(=O)=O (methyl methanesulfonate)	[CH3] + CS([O])(=O)=O	3.727
mercapto	CS(=O)(=O)OCS	CS([O])(=O)=O + [CH2]S	3.443
dihydroxyboryl	CS(=O)(=O)OCB(O)O	CS([O])(=O)=O + [CH2]B(O)O	3.606
carboxy	CS(=O)(=O)OCC(=O)O	CS([O])(=O)=O + [CH2]C(=O)O	3.527
methylsulfonyl	CS(=O)(=O)COS(C)(=O)=O	[CH2]S(C)(=O)=O + CS([O])(=O)=O	3.756
dimethylamino	CN(C)COS(C)(=O)=O	[CH2]N(C)C + CS([O])(=O)=O	3.679
propargyl	C#CCCOS(C)(=O)=O	C#CC[CH2] + CS([O])(=O)=O	3.824
methylsulfinyl	CS(=O)COS(C)(=O)=O	[CH2]S(C)=O + CS([O])(=O)=O	3.718
4-methylphenyl	Cc1ccc(COS(C)(=O)=O)cc1	[CH2]c1ccc(C)cc1 + CS([O])(=O)=O	3.314
cyclopropyl	CS(=O)(=O)OCC1CC1	CS([O])(=O)=O + [CH2]C1CC1	3.731
propynyl	CC#CCOS(C)(=O)=O	[CH2]C#CC + CS([O])(=O)=O	3.162
methoxymethyl	COCCOS(C)(=O)=O	[CH2]COC + CS([O])(=O)=O	3.857
benzyl	CS(=O)(=O)OCCc1ccccc1	CS([O])(=O)=O + [CH2]Cc1ccccc1	3.911
methyl	CCOS(C)(=O)=O	[CH2]C + CS([O])(=O)=O	3.829
formyl	CS(=O)(=O)OCC=O	CS([O])(=O)=O + [CH2]C=O	3.405
phenoxy	CS(=O)(=O)OCOc1ccccc1	CS([O])(=O)=O + [CH2]Oc1ccccc1	3.928
4-methoxyphenyl	COc1ccc(COS(C)(=O)=O)cc1	[CH2]c1ccc(OC)cc1 + CS([O])(=O)=O	3.329
2-furyl	CS(=O)(=O)OCc1ccco1	CS([O])(=O)=O + [CH2]c1ccco1	3.078
hydroxy	CS(=O)(=O)OCO	CS([O])(=O)=O + [CH2]O	3.962
carboxymethyl	CS(=O)(=O)OCCC(=O)O	CS([O])(=O)=O + [CH2]CC(=O)O	3.852

substituent	molecule	product	bond dissociation enthalpy (eV)
phenoxy	COC(=O)C1C=C(Oc2ccccc2)C1	COC(=O)C1[C]=C(Oc2ccccc2)C1 + [H]	4.960
dimethylamino	COC(=O)C1C=C(N(C)C)C1	COC(=O)C1[C]=C(N(C)C)C1 + [H]	4.960
H	COC(=O)C1C=CC1	COC(=O)C1[C]=CC1 + [H]	4.877
2-furyl	COC(=O)C1C=C(c2ccco2)C1	COC(=O)C1[C]=C(c2ccco2)C1 + [H]	4.935
4-fluorophenyl	COC(=O)C1C=C(c2ccc(F)cc2)C1	COC(=O)C1[C]=C(c2ccc(F)cc2)C1 + [H]	4.881
4-chlorophenyl	COC(=O)C1C=C(c2ccc(Cl)cc2)C1	COC(=O)C1[C]=C(c2ccc(Cl)cc2)C1 + [H]	4.882

substituent	molecule	product	bond dissociation enthalpy (eV)
allyl	C=CCc1cc(CC=C)on1	C=CCc1[c]c(CC=C)on1 + [H]	5.270
carboxymethyl	C=CCc1cc(CC(=O)O)no1	C=CCc1[c]c(CC(=O)O)no1 + [H]	5.286
H	C=CCc1ccno1	C=CCc1[c]cno1 + [H]	5.273
4-fluorophenyl	C=CCc1cc(-c2ccc(F)cc2)no1	C=CCc1[c]c(-c2ccc(F)cc2)no1 + [H]	5.240
ethyl	C=CCc1cc(CC)no1	C=CCc1[c]c(CC)no1 + [H]	5.238
hydroxymethyl	C=CCc1cc(CO)no1	C=CCc1[c]c(CO)no1 + [H]	5.274